Conformers (calculated, isolated molecules, atoms numbered as in the SMILES, hydrogens last, ±0.1 kcal/mol)

**CSC1CCN(C(=O)O)CC1**

conformer	shape	energy above the lowest (kcal/mol)
1	C1-S2-C3-C4 -65°; C5-N6-C7-O8 -2°; N6-C7-O9-H20 179°	0.00
2	C1-S2-C3-C4 -172°; C5-N6-C7-O8 -1°; N6-C7-O9-H20 180°	0.04
3	C1-S2-C3-C4 65°; C5-N6-C7-O8 -169°; N6-C7-O9-H20 178°	0.34
4	C1-S2-C3-C4 -166°; C5-N6-C7-O8 4°; N6-C7-O9-H20 -179°	3.94
5	C1-S2-C3-C4 -179°; C5-N6-C7-O8 178°; N6-C7-O9-H20 -179°	4.38

**CSC1CCN(C(C)(C)C)CC1**

conformer	shape	energy above the lowest (kcal/mol)
1	C1-S2-C3-C4 -73°; C5-N6-C7-C8 58°; S2 on C3 axial; C7 on N6 equatorial	0.00
2	C1-S2-C3-C4 -73°; C5-N6-C7-C8 -74°	4.09
3	C1-S2-C3-C4 41°; C5-N6-C7-C8 56°; S2 on C3 axial; C7 on N6 equatorial	4.21
4	C1-S2-C3-C4 56°; C5-N6-C7-C8 -74°	4.75
5	C1-S2-C3-C4 72°; C5-N6-C7-C8 -177°	5.49

**CSC1CCN(C(C)=O)CC1**

conformer	shape	energy above the lowest (kcal/mol)
1	C1-S2-C3-C4 -174°; C5-N6-C7-C8 10°	0.00
2	C1-S2-C3-C4 -174°; C5-N6-C7-C8 -176°	0.10
3	C1-S2-C3-C4 65°; C5-N6-C7-C8 14°	0.38
4	C1-S2-C3-C4 169°; C5-N6-C7-C8 14°	0.47
5	C1-S2-C3-C4 70°; C5-N6-C7-C8 14°	0.50

**CSC1CCN(C(N)=O)CC1**

conformer	shape	energy above the lowest (kcal/mol)
1	C1-S2-C3-C4 171°; C5-N6-C7-N8 24°; N6-C7-N8-H20 34°	0.00
2	C1-S2-C3-C4 170°; C5-N6-C7-N8 -173°; N6-C7-N8-H20 -34°	0.09
3	C1-S2-C3-C4 -61°; C5-N6-C7-N8 -173°; N6-C7-N8-H20 -34°	0.54
4	C1-S2-C3-C4 71°; C5-N6-C7-N8 169°; N6-C7-N8-H20 -39°	0.68
5	C1-S2-C3-C4 -72°; C5-N6-C7-N8 -4°; N6-C7-N8-H20 -35°	3.12

**CSC1CCN(CO)CC1**

conformer	shape	energy above the lowest (kcal/mol)
1	C1-S2-C3-C4 -68°; C5-N6-C7-O8 61°; N6-C7-O8-H21 76°; S2 on C3 equatorial; C7 on N6 equatorial	0.00
2	C1-S2-C3-C4 63°; C5-N6-C7-O8 -69°; N6-C7-O8-H21 -53°; S2 on C3 equatorial; C7 on N6 equatorial	0.42
3	C1-S2-C3-C4 -170°; C5-N6-C7-O8 64°; N6-C7-O8-H21 179°; S2 on C3 equatorial; C7 on N6 equatorial	0.81
4	C1-S2-C3-C4 170°; C5-N6-C7-O8 -159°; N6-C7-O8-H21 48°; S2 on C3 equatorial; C7 on N6 axial	2.16
5	C1-S2-C3-C4 168°; C5-N6-C7-O8 63°; N6-C7-O8-H21 77°; S2 on C3 equatorial; C7 on N6 axial	2.80

**CSC1CCN(Cc2ccccc2)CC1**

conformer	shape	energy above the lowest (kcal/mol)
1	C1-S2-C3-C4 -171°; C5-N6-C7-C8 -170°; N6-C7-C8-C9 53°; S2 on C3 equatorial; C7 on N6 equatorial	0.00
2	C1-S2-C3-C4 -68°; C5-N6-C7-C8 -171°; N6-C7-C8-C9 -130°; S2 on C3 equatorial; C7 on N6 equatorial	0.01
3	C1-S2-C3-C4 61°; C5-N6-C7-C8 -67°; N6-C7-C8-C9 126°; S2 on C3 equatorial; C7 on N6 equatorial	0.41
4	C1-S2-C3-C4 63°; C5-N6-C7-C8 63°; N6-C7-C8-C9 -89°; S2 on C3 equatorial; C7 on N6 equatorial	1.55